## Enthalpies of homolysis (computed, gas phase, 298.15 K, from a machine-learned potential, ±0.02 eV)

### CC(=O)OC(C)CCCN

| bond | radicals formed | enthalpy of homolysis (eV) |
| --- | --- | --- |
| C-C | [CH3] + CC(CCCN)O[C]=O | 4.032 |
| C-O | C[C]=O + CC([O])CCCN | 4.355 |
| C-O | CC([O])=O + C[CH]CCCN | 3.925 |
| C-C | CC(=O)O[CH]CCCN + [CH3] | 3.888 |
| C-C | C[CH]OC(C)=O + [CH2]CCN | 3.854 |
| C-C | [CH2]C(C)OC(C)=O + [CH2]CN | 3.921 |
| C-C | [CH2]CC(C)OC(C)=O + [CH2]N | 3.554 |
| C-N | [CH2]CCC(C)OC(C)=O + [NH2] | 3.698 |
| C-H | [CH2]C(=O)OC(C)CCCN + [H] | 4.284 |
| C-H | C[C](CCCN)OC(C)=O + [H] | 4.314 |
| C-H | [CH2]C(CCCN)OC(C)=O + [H] | 4.472 |
| C-H | CC(=O)OC(C)[CH]CCN + [H] | 4.305 |
| C-H | CC(=O)OC(C)C[CH]CN + [H] | 4.300 |
| C-H | CC(=O)OC(C)CC[CH]N + [H] | 3.987 |
| N-H | CC(=O)OC(C)CCC[NH] + [H] | 4.307 |

### N#CC=CCc1ccccc1

| bond | radicals formed | enthalpy of homolysis (eV) |
| --- | --- | --- |
| C-C | [C]#N + [CH]=CCc1ccccc1 | 5.799 |
| C-C | [CH]=CC#N + [CH2]c1ccccc1 | 4.024 |
| C-C | [CH2]C=CC#N + [c]1ccccc1 | 3.739 |
| C-H | N#C[C]=CCc1ccccc1 + [H] | 4.658 |
| C-H | N#CC=[C]Cc1ccccc1 + [H] | 4.769 |
| C-H | N#CC=C[CH]c1ccccc1 + [H] | 3.476 |
| C-H | N#CC=CCc1[c]cccc1 + [H] | 4.885 |
| C-H | N#CC=CCc1c[c]ccc1 + [H] | 4.888 |
| C-H | N#CC=CCc1cc[c]cc1 + [H] | 4.902 |